**Computed electron affinities of radicals (gas phase, 298.15 K, machine-learned potential, ±0.02 eV)**

| radical | anion | electron affinity (eV) |
| --- | --- | --- |
| CC1=C(CN)[N]N=N1 | Cc1nn[n-]c1CN | 3.220 |
| Cc1nn[nH]c1C[NH] | Cc1nn[nH]c1C[NH-] | 1.673 |
| C1CC2=C(C1)N=N[N]2 | C1Cc2nn[n-]c2C1 | 3.072 |
| C[C](CS)S(C)(=O)=O | C[C-](CS)S(C)(=O)=O | 2.121 |
| CC(C[S])S(C)(=O)=O | CC(C[S-])S(C)(=O)=O | 2.662 |
| [CH2]S(=O)(=O)C(C)CS | [CH2-]S(=O)(=O)C(C)CS | 2.478 |
| [S]C1CO1 | [S-]C1CO1 | 2.402 |
| NC[N]S(=O)(=O)CCl | NC[N-]S(=O)(=O)CCl | 3.473 |
| NCNS(=O)(=O)[CH]Cl | NCNS(=O)(=O)[CH-]Cl | 2.439 |
| C=C[C](C#N)SC#N | C=C[C-](C#N)SC#N | 2.830 |
| C=CC(C)CC[O] | C=CC(C)CC[O-] | 1.953 |
| COCC([O])=CC(C)=O | COCC([O-])=CC(C)=O | 2.905 |
| [NH]C(=O)COCC1CC1 | [NH-]C(=O)COCC1CC1 | 3.073 |
| NC(=O)[CH]OCC1CC1 | NC(=O)[CH-]OCC1CC1 | 1.120 |
| CC(=O)CCC([O])=S | CC(=O)CCC([O-])=S | 3.023 |